# Calculated conformers (isolated molecules, atoms numbered as in the SMILES, hydrogens last, ±0.4 kJ/mol)

## C#C[C@@H]1CCC[C@@H](Br)N1

conformer: shape | energy above the lowest (kJ/mol)
1: C2 on C3 equatorial; Br8 on C7 axial | 0.00
2: C2 on C3 axial; Br8 on C7 equatorial | 20.71
3: differs in other angles | 25.62
4: C2 on C3 equatorial; Br8 on C7 axial | 27.76
5: C2 on C3 axial; Br8 on C7 equatorial | 30.85

## C#C[C@@H]1CCC[C@@H](C#C)N1

1: C2 on C3 axial; C8 on C7 equatorial | 0.00
2: differs in other angles | 33.07

## C#C[C@@H]1CCC[C@H](C#C)N1

1: C2 on C3 equatorial; C8 on C7 equatorial | 0.00
2: C2 on C3 equatorial; C8 on C7 equatorial | 4.55
3: differs in other angles | 28.06

## C#C[C@@H]1CCC[C@@H](C(=O)O)N1

1: C6-C7-C8-O9 142°; C7-C8-O10-H21 -177°; C2 on C3 axial; C8 on C7 equatorial | 0.00
2: C6-C7-C8-O9 -16°; C7-C8-O10-H21 179°; C2 on C3 axial; C8 on C7 equatorial | 1.80

## C#C[C@@H]1CCC[C@@H](C=C)N1

1: C6-C7-C8-C9 -1°; C2 on C3 axial; C8 on C7 equatorial | 0.00
2: C6-C7-C8-C9 132°; C2 on C3 axial; C8 on C7 equatorial | 0.09
3: C6-C7-C8-C9 142°; C2 on C3 equatorial; C8 on C7 axial | 2.51
4: C6-C7-C8-C9 -14°; C2 on C3 equatorial; C8 on C7 axial | 3.93
5: C6-C7-C8-C9 -114°; C2 on C3 axial; C8 on C7 equatorial | 4.31

## C#C[C@@H]1CCC[C@H](C=C)N1

1: C6-C7-C8-C9 117°; C2 on C3 equatorial; C8 on C7 equatorial | 0.00
2: C6-C7-C8-C9 -133°; C2 on C3 equatorial; C8 on C7 equatorial | 6.07
3: C6-C7-C8-C9 1°; C2 on C3 equatorial; C8 on C7 equatorial | 6.42
4: C6-C7-C8-C9 114°; C2 on C3 equatorial; C8 on C7 equatorial | 10.33
5: C6-C7-C8-C9 -110° | 26.32